**Enthalpies of isomers, computed (isolated molecules, 298.15 K, ±0.8 kJ/mol)**

C10H11NOS:

{"isomer": "C=CO[C@H](S)/C=C\\c1ccncc1", "relative_enthalpy_kj_per_mol": 3.5}
{"isomer": "C=CO[C@H](S)/C=C/c1ccncc1", "relative_enthalpy_kj_per_mol": 0.0}

C7H15NO2:

{"isomer": "N[C@H]1C[C@H](O)CC[C@H]1CO", "relative_enthalpy_kj_per_mol": 8.8}
{"isomer": "N[C@H]1C[C@H](O)CC[C@@H]1CO", "relative_enthalpy_kj_per_mol": 5.2}
{"isomer": "N[C@H]1C[C@@H](O)CC[C@H]1CO", "relative_enthalpy_kj_per_mol": 2.0}
{"isomer": "N[C@H]1C[C@@H](O)CC[C@@H]1CO", "relative_enthalpy_kj_per_mol": 0.0}

C8H11BrO:

{"isomer": "C=C[C@H]1C[C@@H](Br)CCC1=O", "relative_enthalpy_kj_per_mol": 2.8}
{"isomer": "C=C[C@H]1C[C@H](Br)CCC1=O", "relative_enthalpy_kj_per_mol": 0.0}